# Calculated geometry (isolated molecules, Å, at the energy minimum)

21
C6H10O4S
H 1.677 -1.401 2.337
C 1.682 0.619 0.654
H -0.307 0.526 -3.951
C -1.292 0.233 -3.599
H 0.556 -1.850 3.650
C 0.633 -1.463 2.637
H -1.639 -0.297 0.348
S -0.093 0.180 2.691
O -1.198 -0.328 -2.282
C -0.678 0.496 -1.367
H -0.122 1.704 0.940
O 0.809 1.016 3.514
O -0.321 1.622 -1.597
H -0.185 -1.160 -0.149
C -0.616 -0.170 -0.014
C 0.203 0.662 0.948
H 2.300 1.345 1.199
H -1.943 1.103 -3.591
H -1.705 -0.553 -4.220
H 0.067 -2.096 1.956
O 2.169 -0.186 -0.104

Structure: COC(=O)C[C@H](C=O)[S@@](C)=O

28
C8H16O3Si
H 2.922 -3.640 1.570
H -0.155 3.609 0.318
H -2.573 1.427 -2.405
H 1.811 -4.988 1.194
C 0.175 -1.081 0.142
C 1.208 0.970 1.103
H 1.197 0.490 -0.941
C 1.411 -1.936 0.278
H 2.728 -4.177 -0.107
O 1.099 0.543 2.231
H -3.121 1.861 0.731
C -0.515 3.216 -0.634
C -2.261 1.206 0.881
C 2.221 -4.047 0.846
H -0.419 -1.207 1.046
O 2.534 -1.581 0.028
H 0.275 3.351 -1.374
C 0.524 0.382 -0.085
H -2.043 -0.214 -2.057
H 1.812 1.874 0.909
Si -1.019 1.425 -0.490
O 1.099 -3.170 0.698
H -1.820 1.445 1.849
C -1.712 0.824 -2.116
H -0.411 -1.487 -0.685
H -0.971 0.897 -2.913
H -2.630 0.181 0.927
H -1.366 3.826 -0.942

Structure: COC(=O)C[C@H](C=O)[Si](C)(C)C

24
C8H14O2
O -1.496 -0.263 1.334
C -2.895 -0.087 1.242
H 0.610 1.195 0.862
C 0.999 0.562 0.064
H -1.367 -0.592 -0.707
C -0.978 -0.986 0.240
H 2.031 2.892 -0.696
H 3.096 1.125 0.726
H -3.424 -1.045 1.229
C 0.539 -0.865 0.266
H -0.133 1.862 -1.418
C -1.360 -2.448 0.343
H -1.513 -2.808 1.379
C 2.124 1.916 -1.169
H -3.205 0.477 2.117
H -3.159 0.469 0.338
H 0.944 -1.500 -0.527
O -1.454 -3.188 -0.604
H 0.756 0.486 -2.105
H 2.987 -0.020 -0.626
H 2.737 2.011 -2.062
C 2.507 0.831 -0.139
H 0.904 -1.253 1.221
C 0.747 1.231 -1.307

Structure: CO[C@H](C=O)CC1CCC1